## Conformers, computed (isolated molecules, atoms numbered as in the SMILES, hydrogens last, from a machine-learned potential, ±0.1 kcal/mol)

### CC(=O)NC/C=N\COC(C)=O

conformer  shape                                                                                                                         ΔE (kcal/mol)
1          C1-C2-N4-C5 178°; C2-N4-C5-C6 -109°; N4-C5-C6-N7 -101°; C6-N7-C8-O9 128°; N7-C8-O9-C10 -78°; hydrogen bond N4-H···O12 2.10 Å  0.00
2          C1-C2-N4-C5 -176°; C2-N4-C5-C6 98°; N4-C5-C6-N7 107°; C6-N7-C8-O9 -124°; N7-C8-O9-C10 78°; hydrogen bond N4-H···O12 2.14 Å    0.00
3          C1-C2-N4-C5 -178°; C2-N4-C5-C6 77°; N4-C5-C6-N7 -118°; C6-N7-C8-O9 -176°; N7-C8-O9-C10 79°                                    2.72

### N#CCN(C=O)C[SiH3]

conformer  shape                                                  ΔE (kcal/mol)
1          C2-C3-N4-C5 117°; C3-N4-C5-O6 4°; C3-N4-C7-Si8 -64°    0.00
2          C2-C3-N4-C5 119°; C3-N4-C5-O6 176°; C3-N4-C7-Si8 105°  1.33